Calculated forces (±0.009 eV/Å), one bond to hydrogen stretched or pressed. Atoms in the order of the SMILES, hydrogens last

| molecule | bond | relaxed length (Å) | length (Å) | force on H, away from its neighbour (eV/Å) | energy above the relaxed shape (eV) |
| --- | --- | --- | --- | --- | --- |
| C/N=C(\CC#N)OC | C8–H14 | 1.087 | 1.000 | 3.763 | 0.150 |